Bond dissociation enthalpies, calculated (gas phase, 298.15 K, some bonds left out, ±2 kJ/mol)

COc1ccc(C=Cc2cccc(OC)c2)cc1:

bond: radicals formed, bond dissociation enthalpy (kJ/mol)
C-O: [CH3] + COc1cccc(C=Cc2ccc([O])cc2)c1, 251
C-O: C[O] + COc1cccc(C=Cc2cc[c]cc2)c1, 427
C-C: COc1cc[c]cc1 + [CH]=Cc1cccc(OC)c1, 494
C-C: [CH]=Cc1ccc(OC)cc1 + COc1c[c]ccc1, 489
C-O: COc1ccc(C=Cc2c[c]ccc2)cc1 + C[O], 425
C-O: COc1ccc(C=Cc2cccc([O])c2)cc1 + [CH3], 271
C-H: [CH2]Oc1ccc(C=Cc2cccc(OC)c2)cc1 + [H], 409
C-H: COc1[c]cc(C=Cc2cccc(OC)c2)cc1 + [H], 471
C-H: COc1c[c]c(C=Cc2cccc(OC)c2)cc1 + [H], 471
C-H: COc1ccc([C]=Cc2cccc(OC)c2)cc1 + [H], 431
C-H: COc1ccc(C=[C]c2cccc(OC)c2)cc1 + [H], 434
C-H: COc1ccc(C=Cc2[c]ccc(OC)c2)cc1 + [H], 472
C-H: COc1ccc(C=Cc2c[c]cc(OC)c2)cc1 + [H], 470
C-H: COc1[c]ccc(C=Cc2ccc(OC)cc2)c1 + [H], 473
C-H: [CH2]Oc1cccc(C=Cc2ccc(OC)cc2)c1 + [H], 408
C-H: COc1[c]c(C=Cc2ccc(OC)cc2)ccc1 + [H], 468

CN1CCC(S)C1(C)O:

C-N: [CH3] + CC1(O)[N]CCC1S, 337
C-S: CN1CC[CH]C1(C)O + [SH], 312
C-C: CN1CCC(S)[C]1O + [CH3], 352
C-O: C[C]1C(S)CCN1C + [OH], 389
C-H: [CH2]N1CCC(S)C1(C)O + [H], 392
C-H: CN1[CH]CC(S)C1(C)O + [H], 378
C-H: CN1C[CH]C(S)C1(C)O + [H], 404
C-H: CN1CC[C](S)C1(C)O + [H], 385
S-H: CN1CCC([S])C1(C)O + [H], 364
C-H: [CH2]C1(O)C(S)CCN1C + [H], 429
O-H: CN1CCC(S)C1(C)[O] + [H], 435

C=CC1CCN(C(C)C)CC1:

C-C: [CH]=C + CC(C)N1CC[CH]CC1, 417
C-N: C=CC1CC[N]CC1 + C[CH]C, 327
C-C: C=CC1CCN([CH]C)CC1 + [CH3], 338
C-H: [CH]=CC1CCN(C(C)C)CC1 + [H], 463
C-H: C=[C]C1CCN(C(C)C)CC1 + [H], 450
C-H: C=C[C]1CCN(C(C)C)CC1 + [H], 349
C-H: C=CC1[CH]CN(C(C)C)CC1 + [H], 421
C-H: C=CC1C[CH]N(C(C)C)CC1 + [H], 379
C-H: C=CC1CCN([C](C)C)CC1 + [H], 384
C-H: [CH2]C(C)N1CCC(C=C)CC1 + [H], 423

C#Cc1cccc(OP(=O)(O)O)c1:

C-C: [C]#C + O=P(O)(O)Oc1c[c]ccc1, 584
C-O: C#Cc1c[c]ccc1 + [O]P(=O)(O)O, 445
O-P: C#Cc1cccc([O])c1 + O=[P](O)O, 385
O-P: C#Cc1cccc(O[P](=O)O)c1 + [OH], 523
C-H: [C]#Cc1cccc(OP(=O)(O)O)c1 + [H], 549
C-H: C#Cc1[c]ccc(OP(=O)(O)O)c1 + [H], 480
C-H: C#Cc1c[c]cc(OP(=O)(O)O)c1 + [H], 474
C-H: C#Cc1cc[c]c(OP(=O)(O)O)c1 + [H], 482
O-H: C#Cc1cccc(OP([O])(=O)O)c1 + [H], 487
C-H: C#Cc1[c]c(OP(=O)(O)O)ccc1 + [H], 486

OCC([SiH3])Br:

C-O: [OH] + [CH2]C([SiH3])Br, 387
C-C: [CH2]O + [SiH3][CH]Br, 348
C-Si: OC[CH]Br + [SiH3], 355
C-Br: OC[CH][SiH3] + [Br], 286
O-H: [O]CC([SiH3])Br + [H], 447
C-H: OC[C]([SiH3])Br + [H], 400
Si-H: OCC([SiH2])Br + [H], 385

NC(=O)N1CCC(c2ccccc2)C1:

C-N: [NH2] + O=[C]N1CCC(c2ccccc2)C1, 404
C-N: N[C]=O + c1ccc(C2CC[N]C2)cc1, 373
C-C: NC(=O)N1C[CH]CC1 + [c]1ccccc1, 425
N-H: [NH]C(=O)N1CCC(c2ccccc2)C1 + [H], 450
C-H: NC(=O)N1[CH]CC(c2ccccc2)C1 + [H], 383
C-H: NC(=O)N1C[CH]C(c2ccccc2)C1 + [H], 415
C-H: NC(=O)N1CC[C](c2ccccc2)C1 + [H], 360
C-H: NC(=O)N1CCC(c2[c]cccc2)C1 + [H], 468
C-H: NC(=O)N1CCC(c2c[c]ccc2)C1 + [H], 471
C-H: NC(=O)N1CCC(c2cc[c]cc2)C1 + [H], 473
C-H: NC(=O)N1[CH]C(c2ccccc2)CC1 + [H], 379

C#Cc1cc(N)cc(Br)c1:

C-C: [C]#C + Nc1c[c]cc(Br)c1, 582
C-N: C#Cc1c[c]cc(Br)c1 + [NH2], 439
C-Br: C#Cc1c[c]cc(N)c1 + [Br], 343
C-H: [C]#Cc1cc(N)cc(Br)c1 + [H], 549
C-H: C#Cc1[c]c(N)cc(Br)c1 + [H], 482
N-H: C#Cc1cc([NH])cc(Br)c1 + [H], 387
C-H: C#Cc1cc(N)[c]c(Br)c1 + [H], 480
C-H: C#Cc1[c]c(Br)cc(N)c1 + [H], 486

C=CC(C)(C)C:

C-C: [CH]=C + C[C](C)C, 408
C-C: C=C[C](C)C + [CH3], 306
C-H: [CH]=CC(C)(C)C + [H], 463
C-H: C=[C]C(C)(C)C + [H], 451
C-H: [CH2]C(C)(C)C=C + [H], 428